Enthalpies of homolysis, calculated (isolated molecules, 298.15 K, some bonds left out, ±0.5 kcal/mol):

CC#CCC(=NC)C(=O)O:

bond,radicals formed,enthalpy of homolysis (kcal/mol)
C-N,CC#CCC(=[N])C(=O)O + [CH3],78.7
C-C,[CH2]C#CC + CN=[C]C(=O)O,79.3
C-H,CC#C[CH]C(=NC)C(=O)O + [H],81.0
C-H,[CH2]N=C(CC#CC)C(=O)O + [H],86.0
C-C,CC#CC[C]=NC + O=[C]O,90.8
C-H,[CH2]C#CCC(=NC)C(=O)O + [H],91.4
C-O,CC#CCC([C]=O)=NC + [OH],110.4
C-C,[C]#CC + [CH2]C(=NC)C(=O)O,112.2
C-C,[CH3] + [C]#CCC(=NC)C(=O)O,126.3

CC=CC(=O)CC:

bond,radicals formed,enthalpy of homolysis (kcal/mol)
C-C,CC=C[C]=O + [CH2]C,82.8
C-C,[CH2]C(=O)C=CC + [CH3],84.2
C-H,[CH2]C=CC(=O)CC + [H],84.8
C-H,C[CH]C(=O)C=CC + [H],90.8
C-C,[CH]=CC + CC[C]=O,96.7
C-H,[CH2]CC(=O)C=CC + [H],101.5
C-C,[CH3] + [CH]=CC(=O)CC,101.9
C-H,C[C]=CC(=O)CC + [H],107.3
C-H,CC=[C]C(=O)CC + [H],110.0

CN(C)c1cccc(NC[N+](=O)[O-])c1:

bond,radicals formed,enthalpy of homolysis (kcal/mol)
C-N,[CH2]Nc1cccc(N(C)C)c1 + O=[N+][O-],55.6
C-N,[CH3] + C[N]c1cccc(NC[N+](=O)[O-])c1,70.4
C-N,CN(C)c1cccc([NH])c1 + [CH2][N+](=O)[O-],76.7
C-H,CN(C)c1cccc(N[CH][N+](=O)[O-])c1 + [H],82.4
C-H,[CH2]N(C)c1cccc(NC[N+](=O)[O-])c1 + [H],90.4
N-H,CN(C)c1cccc([N]C[N+](=O)[O-])c1 + [H],93.0
C-N,C[N]C + O=[N+]([O-])CNc1c[c]ccc1,95.5
C-N,CN(C)c1c[c]ccc1 + [NH]C[N+](=O)[O-],102.3
C-H,CN(C)c1[c]c(NC[N+](=O)[O-])ccc1 + [H],111.1
C-H,CN(C)c1c[c]cc(NC[N+](=O)[O-])c1 + [H],112.4
C-H,CN(C)c1[c]ccc(NC[N+](=O)[O-])c1 + [H],112.4
C-H,CN(C)c1cc[c]c(NC[N+](=O)[O-])c1 + [H],114.0

FC1Cc2nnoc2C1:

bond,radicals formed,enthalpy of homolysis (kcal/mol)
C-H,FC1[CH]c2onnc2C1 + [H],87.5
C-H,F[C]1Cc2nnoc2C1 + [H],98.4
C-F,[F] + [CH]1Cc2nnoc2C1,111.3

CCC1CC(C)OC1=O:

bond,radicals formed,enthalpy of homolysis (kcal/mol)
C-C,[CH2]C + CC1C[CH]C(=O)O1,84.7
C-C,CCC1C[CH]OC1=O + [CH3],90.1
C-C,[CH3] + [CH2]C1CC(C)OC1=O,90.4
C-H,CC[C]1CC(C)OC1=O + [H],91.8
C-H,CCC1C[C](C)OC1=O + [H],95.8
C-H,C[CH]C1CC(C)OC1=O + [H],99.0
C-H,CCC1[CH]C(C)OC1=O + [H],99.8
C-H,[CH2]CC1CC(C)OC1=O + [H],101.7
C-H,[CH2]C1CC(CC)C(=O)O1 + [H],103.1

CCc1cccc(C=CP(C)C)c1:

bond,radicals formed,enthalpy of homolysis (kcal/mol)
C-P,CCc1cccc(C=C[P]C)c1 + [CH3],68.2
C-C,[CH3] + [CH2]c1cccc(C=CP(C)C)c1,77.5
C-P,[CH]=Cc1cccc(CC)c1 + C[P]C,85.0
C-H,C[CH]c1cccc(C=CP(C)C)c1 + [H],87.3
C-H,[CH2]P(C)C=Cc1cccc(CC)c1 + [H],97.6
C-H,CCc1cccc([C]=CP(C)C)c1 + [H],101.2
C-H,CCc1cccc(C=[C]P(C)C)c1 + [H],101.5
C-H,[CH2]Cc1cccc(C=CP(C)C)c1 + [H],101.6
C-C,[CH2]C + CP(C)C=Cc1c[c]ccc1,102.2
C-H,CCc1[c]c(C=CP(C)C)ccc1 + [H],111.9
C-H,CCc1cc[c]c(C=CP(C)C)c1 + [H],112.3
C-H,CCc1c[c]cc(C=CP(C)C)c1 + [H],112.4
C-H,CCc1[c]ccc(C=CP(C)C)c1 + [H],112.8
C-C,CCc1c[c]ccc1 + [CH]=CP(C)C,115.5

C1CC2CCSCNC2CCO1:

bond,radicals formed,enthalpy of homolysis (kcal/mol)
C-H,C1C[C]2NCSCCC2CCO1 + [H],85.0
C-H,[CH]1NC2CCOCCC2CCS1 + [H],86.7
C-H,C1C[C]2CCSCNC2CCO1 + [H],90.1
C-H,[CH]1CC2CCOCCC2NCS1 + [H],92.1
N-H,C1CC2CCSC[N]C2CCO1 + [H],92.7
C-H,[CH]1CC2NCSCCC2CCO1 + [H],93.2
C-H,[CH]1CC2CCSCNC2CCO1 + [H],93.3
C-H,[CH]1CSCNC2CCOCCC12 + [H],95.0
C-H,[CH]1COCCC2NCSCCC12 + [H],95.8
C-H,[CH]1COCCC2CCSCNC12 + [H],97.3

C=Cc1ccc2c(C(=O)O)c[nH]c2c1:

bond,radicals formed,enthalpy of homolysis (kcal/mol)
N-H,C=Cc1ccc2c(c1)[N]C=C2C(=O)O + [H],93.0
C-H,C=[C]c1ccc2c(C(=O)O)c[nH]c2c1 + [H],103.1
C-O,C=Cc1ccc2c([C]=O)c[nH]c2c1 + [OH],108.9
O-H,C=Cc1ccc2c(C([O])=O)c[nH]c2c1 + [H],109.8
C-H,[CH]=Cc1ccc2c(C(=O)O)c[nH]c2c1 + [H],111.0
C-H,C=Cc1[c]cc2c(C(=O)O)c[nH]c2c1 + [H],112.4
C-H,C=Cc1[c]c2[nH]cc(C(=O)O)c2cc1 + [H],114.1
C-H,C=Cc1c[c]c2c(C(=O)O)c[nH]c2c1 + [H],114.6
C-C,[CH]=C + O=C(O)c1c[nH]c2c[c]ccc12,116.3
C-C,C=Cc1ccc2[c]c[nH]c2c1 + O=[C]O,116.7
C-H,C=Cc1ccc2c(C(=O)O)[c][nH]c2c1 + [H],120.4